# Conformers, calculated (isolated molecules, atoms numbered as in the SMILES, hydrogens last, ±0.1 kcal/mol)

## CC(=O)N[C@H]1SCC[C@H]1S

| conformer | shape | ΔE (kcal/mol) |
| --- | --- | --- |
| 1 | C1-C2-N4-C5 -176°; C2-N4-C5-S6 145°; C8-C9-S10-H21 163° | 0.00 |
| 2 | C1-C2-N4-C5 170°; C2-N4-C5-S6 165°; C8-C9-S10-H21 66° | 0.62 |
| 3 | C1-C2-N4-C5 176°; C2-N4-C5-S6 166°; C8-C9-S10-H21 -168° | 1.09 |
| 4 | C1-C2-N4-C5 -175°; C2-N4-C5-S6 117°; C8-C9-S10-H21 -78° | 1.89 |
| 5 | C1-C2-N4-C5 2°; C2-N4-C5-S6 134°; C8-C9-S10-H21 65° | 2.69 |

## CC(=O)N[C@H]1SCC[C@@H]1S

| conformer | shape | ΔE (kcal/mol) |
| --- | --- | --- |
| 1 | C1-C2-N4-C5 -174°; C2-N4-C5-S6 165°; C8-C9-S10-H21 -70° | 0.00 |
| 2 | C1-C2-N4-C5 -173°; C2-N4-C5-S6 140°; C8-C9-S10-H21 -141° | 1.07 |
| 3 | C1-C2-N4-C5 -173°; C2-N4-C5-S6 163°; C8-C9-S10-H21 79° | 1.17 |
| 4 | C1-C2-N4-C5 173°; C2-N4-C5-S6 -60°; C8-C9-S10-H21 -56° | 2.26 |
| 5 | C1-C2-N4-C5 10°; C2-N4-C5-S6 108°; C8-C9-S10-H21 -177° | 2.72 |

## Cc1ccc(/N=C/c2cnnn2C(F)(F)F)cc1CC(F)(F)F

| conformer | shape | ΔE (kcal/mol) |
| --- | --- | --- |
| 1 | C4-C5-N6-C7 -143°; N6-C7-C8-C9 2°; N11-N12-C13-F14 -1°; C17-C18-C19-C20 -84°; C18-C19-C20-F21 61° | 0.00 |
| 2 | C4-C5-N6-C7 38°; N6-C7-C8-C9 3°; N11-N12-C13-F14 120°; C17-C18-C19-C20 -84°; C18-C19-C20-F21 -179° | 0.31 |
| 3 | C4-C5-N6-C7 -39°; N6-C7-C8-C9 177°; N11-N12-C13-F14 122°; C17-C18-C19-C20 -86°; C18-C19-C20-F21 61° | 0.58 |
| 4 | C4-C5-N6-C7 41°; N6-C7-C8-C9 -173°; N11-N12-C13-F14 115°; C17-C18-C19-C20 -84°; C18-C19-C20-F21 -178° | 0.87 |

## Cc1ccc(/N=C\c2cnnn2C(F)(F)F)cc1CC(F)(F)F

| conformer | shape | ΔE (kcal/mol) |
| --- | --- | --- |
| 1 | C4-C5-N6-C7 -91°; N6-C7-C8-C9 -4°; N11-N12-C13-F14 -119°; C17-C18-C19-C20 -84°; C18-C19-C20-F21 61° | 0.00 |
| 2 | C4-C5-N6-C7 108°; N6-C7-C8-C9 -14°; N11-N12-C13-F14 6°; C17-C18-C19-C20 83°; C18-C19-C20-F21 59° | 0.03 |
| 3 | C4-C5-N6-C7 104°; N6-C7-C8-C9 -13°; N11-N12-C13-F14 -116°; C17-C18-C19-C20 -85°; C18-C19-C20-F21 -178° | 0.34 |
| 4 | C4-C5-N6-C7 -104°; N6-C7-C8-C9 11°; N11-N12-C13-F14 -124°; C17-C18-C19-C20 83°; C18-C19-C20-F21 -62° | 0.34 |

## O=C(O)CC(=O)CC1CC1

| conformer | shape | ΔE (kcal/mol) |
| --- | --- | --- |
| 1 | O1-C2-O3-H11 175°; O1-C2-C4-C5 -158°; C2-C4-C5-O6 -24°; C4-C5-C7-C8 167°; C5-C7-C8-C9 -88°; hydrogen bond O3-H···O6 1.75 Å | 0.00 |
| 2 | O1-C2-O3-H11 174°; O1-C2-C4-C5 -160°; C2-C4-C5-O6 -22°; C4-C5-C7-C8 57°; C5-C7-C8-C9 73°; hydrogen bond O3-H···O6 1.74 Å | 0.13 |
| 3 | O1-C2-O3-H11 1°; O1-C2-C4-C5 1°; C2-C4-C5-O6 -119°; C4-C5-C7-C8 48°; C5-C7-C8-C9 -90° | 0.18 |
| 4 | O1-C2-O3-H11 -176°; O1-C2-C4-C5 167°; C2-C4-C5-O6 13°; C4-C5-C7-C8 -66°; C5-C7-C8-C9 89°; hydrogen bond O3-H···O6 1.73 Å | 0.27 |
| 5 | O1-C2-O3-H11 0°; O1-C2-C4-C5 9°; C2-C4-C5-O6 106°; C4-C5-C7-C8 167°; C5-C7-C8-C9 -84° | 0.44 |

## O=CN1C[C@H](Cc2ccccc2)CC1=O

| conformer | shape | ΔE (kcal/mol) |
| --- | --- | --- |
| 1 | O1-C2-N3-C4 0°; C4-C5-C6-C7 65°; C5-C6-C7-C8 -103° | 0.00 |
| 2 | O1-C2-N3-C4 -4°; C4-C5-C6-C7 -56°; C5-C6-C7-C8 -88° | 0.05 |
| 3 | O1-C2-N3-C4 0°; C4-C5-C6-C7 -178°; C5-C6-C7-C8 -75° | 0.07 |
| 4 | O1-C2-N3-C4 0°; C4-C5-C6-C7 62°; C5-C6-C7-C8 -99° | 0.15 |
| 5 | O1-C2-N3-C4 -1°; C4-C5-C6-C7 178°; C5-C6-C7-C8 -77° | 0.18 |